**Enthalpies of isomers of C15H26ClN3SSi (calculated, gas phase, 298.15 K, from a machine-learned potential, ±0.3 kcal/mol)**

isomer                                                      ΔH relative to the lowest isomer listed (kcal/mol)
C[Si](C)(C)[C@@H]1CC[C@@]2(C[C@@H](Cl)c3ncns3)CCC[C@H]2N1   0.0
C[Si](C)(C)[C@@H]1CC[C@@]2(C[C@@H](Cl)c3ncns3)CCC[C@@H]2N1  1.9
C[Si](C)(C)[C@@H]1CC[C@@]2(C[C@H](Cl)c3ncns3)CCC[C@@H]2N1   1.3
C[Si](C)(C)[C@@H]1CC[C@@]2(C[C@H](Cl)c3ncns3)CCC[C@H]2N1    1.4